**Calculated acidities (gas phase, 298.15 K, ±2 kJ/mol)**

**NCNc1cccc([N+](=O)[O-])c1**

ion formed: atom; deprotonation enthalpy (kJ/mol)
- NC[N-]c1cccc([N+](=O)[O-])c1: N; 1460
- [NH-]CNc1cccc([N+](=O)[O-])c1: N; 1567

**NCc1cccc(NCBr)c1**

- [NH-]Cc1cccc(NCBr)c1: N; 1616

**NCc1cccc(NCC(N)=O)c1**

- [NH-]C(=O)CNc1cccc(CN)c1: N; 1465
- NCc1cccc([N-]CC(N)=O)c1: N; 1475
- NCc1cccc(N[CH-]C(N)=O)c1: C; 1527
- [NH-]Cc1cccc(NCC(N)=O)c1: N; 1613